## Geometry, calculated (isolated molecules, Å, at the energy minimum)

22
C7H12O3
O 3.16 -1.94 -2.03
H -0.78 1.36 2.26
H -2.42 2.24 0.60
H -2.11 -0.82 0.50
H -0.91 0.45 -1.39
H -3.64 1.01 1.14
H 0.18 -1.56 -0.50
H 3.27 -1.38 -0.10
C -1.62 0.73 2.01
H 1.76 -0.90 -3.02
H -0.14 1.45 -0.16
H -2.00 0.12 2.82
H 2.12 0.73 -0.95
C -0.55 0.46 -0.36
H 0.45 -0.51 1.68
C -2.60 1.26 1.00
C 2.81 -1.27 -1.09
C 1.71 -0.25 -1.23
C -1.67 0.17 0.60
O 1.23 -0.24 -2.55
O 1.16 -0.57 1.04
C 0.57 -0.56 -0.25
SMILES: O=C[C@@H](O)[C@@H](O)CC1CC1

22
C7H12O3
O -0.49 1.99 -2.20
H -0.35 -2.96 1.70
C -0.97 0.44 -0.43
H 1.02 0.29 0.38
C 0.39 -0.22 -0.37
C 0.27 -2.11 1.42
H 0.88 -0.09 -1.34
C 1.48 -2.38 0.57
H 1.67 -3.40 0.27
H 0.26 2.60 -2.20
C 0.30 -1.68 -0.02
H -1.53 -0.43 1.21
H -1.59 -0.08 -1.16
H -1.92 2.32 -0.75
C -0.91 1.91 -0.87
H -0.30 -2.27 -0.70
H 2.36 -1.79 0.76
C -0.01 2.71 0.03
H 0.36 -1.35 2.18
O -1.62 0.45 0.84
O 0.92 3.34 -0.42
H -0.23 2.70 1.10
SMILES: O=C[C@@H](O)[C@H](O)CC1CC1

30
C12H17P
P 1.36 -0.09 -2.90
H 0.53 0.13 2.40
C 0.41 0.42 -0.26
H -0.40 -1.77 -2.96
C 0.65 -1.77 -2.66
H -0.38 -2.08 1.69
H 1.19 -2.47 -3.29
C -0.39 0.64 2.12
H -1.46 2.90 1.06
C -0.29 1.15 0.70
H 3.58 -1.02 -2.71
C -0.93 2.33 0.32
H 0.91 -0.49 0.04
C -0.88 2.76 -1.00
C 2.98 -0.35 -2.09
C -0.18 2.02 -1.95
C -1.36 -1.76 2.00
H -1.37 3.68 -1.28
C 0.47 0.84 -1.59
H 2.89 -0.78 -1.09
H -2.52 0.11 2.04
C -1.53 -1.30 3.42
H 0.71 -2.10 -1.62
H -0.50 1.49 2.80
H 3.51 0.60 -2.01
H -2.17 -2.31 1.54
H -2.46 -1.53 3.92
H -0.14 2.36 -2.98
C -1.55 -0.31 2.30
H -0.66 -1.31 4.06
SMILES: CP(C)c1cccc(CC2CC2)c1

35
C14H19NO
C 0.55 -0.21 -0.56
C -1.79 -0.77 0.13
H -2.46 -1.68 1.90
C 2.10 3.07 0.56
H -4.55 -2.66 1.00
H 5.32 3.54 0.76
H -4.13 -2.12 -0.62
H 1.07 -1.14 -0.82
C -1.64 -0.82 -1.39
C -1.90 -3.26 0.58
C -2.54 -1.89 0.83
H 0.12 2.27 0.46
H 4.91 1.43 -0.36
H -2.28 0.18 0.38
H -2.54 -0.51 -1.92
H -0.03 -0.02 -2.66
H 1.77 4.02 0.95
H -4.48 -0.93 0.64
H -0.77 1.16 -1.58
H -1.40 -1.83 -1.72
O 0.01 -0.74 1.76
H 4.10 4.54 1.26
C -0.46 0.11 -1.67
C -0.35 -0.59 0.62
H -0.84 -3.26 0.84
C 1.56 0.84 -0.24
H 3.26 -0.32 -0.85
C 2.92 0.63 -0.46
N 4.39 3.87 0.57
C -4.01 -1.90 0.44
C 1.17 2.08 0.27
C 3.86 1.62 -0.18
H -2.39 -4.02 1.19
C 3.46 2.85 0.34
H -2.01 -3.56 -0.46
SMILES: CC(C)[C@@H]1CC[C@@H](c2ccc(N)cc2)C1=O

35
C14H19NO
H 2.01 2.31 -1.11
C -1.38 1.66 -0.52
C 0.92 3.74 0.06
H -1.96 2.59 -0.51
N 0.51 -4.19 2.49
H 0.72 1.39 1.49
H -1.34 -2.30 2.72
C -0.63 -1.44 -0.49
C -2.09 0.53 -1.27
H 0.33 -3.90 3.44
H -2.02 -0.72 0.99
H 0.07 3.78 0.74
C 0.39 -2.37 -0.72
H -1.22 1.37 0.52
H 0.89 -2.38 -1.68
C 0.22 0.44 -1.85
H 2.42 1.74 1.23
C 1.16 2.32 -0.43
H -1.19 -1.04 -2.51
H -2.50 0.93 -2.21
O 1.22 0.12 -2.44
H 1.56 -3.99 0.06
H 1.80 4.12 0.59
H 1.45 -4.55 2.40
H -0.17 2.48 -2.09
H 1.67 0.37 0.41
C -1.23 -1.43 0.76
C -0.04 1.81 -1.24
C -0.99 -0.47 -1.61
C 0.78 -3.27 0.26
C 1.51 1.40 0.74
H -2.92 0.10 -0.72
C -0.85 -2.32 1.76
H 0.72 4.41 -0.77
C 0.16 -3.25 1.52
SMILES: CC(C)[C@@H]1CC[C@H](c2ccc(N)cc2)C1=O

44
C16H24N2O2
C 2.27 -1.72 -1.20
H 3.05 -2.10 0.76
C -0.42 -1.61 0.20
C 0.42 0.35 1.31
H 1.19 2.72 0.15
C 3.73 -3.57 -0.65
C 3.67 -4.01 -1.97
H -0.16 -2.36 -0.54
C 0.24 2.94 -0.33
C -3.65 1.90 1.33
C 2.92 -3.30 -2.90
C 2.22 -2.16 -2.52
H -2.34 3.48 0.72
C -0.83 1.15 0.92
H 2.28 0.27 -0.42
C -1.24 2.15 2.00
H 4.21 -4.90 -2.27
H -1.40 1.58 2.92
O 0.82 0.03 -1.86
H 4.31 -4.12 0.08
H -3.10 1.35 -0.68
C 1.54 -0.48 -0.74
C -3.25 0.86 0.28
H -3.91 1.38 2.26
H -1.49 -0.55 -1.16
N -1.63 -0.92 -0.23
H 1.30 1.01 1.39
H 0.24 -0.05 2.31
H 0.26 0.74 -1.51
O -0.62 1.82 -0.34
H -0.22 3.79 0.16
H 1.64 -1.60 -3.23
C 3.03 -2.44 -0.27
H -0.66 -2.11 1.14
H -2.80 3.57 2.41
H -2.15 -0.32 1.66
C -1.98 0.15 0.69
C -2.52 2.88 1.61
H 0.43 3.19 -1.37
N 0.74 -0.76 0.43
H -4.04 0.12 0.15
H 2.87 -3.64 -3.92
H -4.54 2.44 1.01
H -0.43 2.85 2.21
SMILES: CO[C@@]12CCCC[C@H]1NCN([C@H](O)c1ccccc1)C2